A relaxed molecule: calculated positions (pm); atoms in the order of the SMILES, hydrogens last

atom x y z
O1 -139.4 285.6 -127.5
C2 -29.1 283.3 -78.8
C3 6.8 219.7 53.3
C4 -109.3 142.9 115.5
C5 -138.4 12.9 41.0
C6 -13.9 -74.5 28.5
C7 -46.2 -202.9 -46.1
C8 63.0 -305.9 -38.4
O9 157.1 -304.2 36.7
O10 42.8 -406.4 -126.2
C11 98.0 3.6 -40.2
C12 130.8 131.5 36.1
H13 55.9 331.6 -131.0
H14 34.0 304.1 117.8
H15 -198.3 205.8 116.9
H16 -83.6 119.8 219.1
H17 -176.6 36.2 -58.7
H18 -217.1 -42.1 93.1
H19 20.6 -101.4 128.8
H20 -68.0 -183.4 -151.3
H21 -135.9 -250.0 -4.9
H22 115.1 -469.0 -112.6
H23 65.7 28.6 -142.0
H24 187.1 -58.5 -48.7
H25 209.7 187.3 -14.9
H26 169.3 105.4 134.9

Bonds of each atom but hydrogen, with their lengths:
O1: C2 120.6
C2: O1 120.6, C3 150.9, H13 110.8
C3: C2 150.9, C4 152.5, C12 153.1, H14 109.7
C4: C3 152.5, C5 152.6, H15 109.0, H16 109.2
C5: C4 152.6, C6 152.6, H17 109.3, H18 109.2
C6: C5 152.6, C7 152.0, C11 152.8, H19 109.4
C7: C6 152.0, C8 150.3, H20 109.2, H21 109.4
C8: C7 150.3, O9 120.4, O10 135.0
O9: C8 120.4
O10: C8 135.0, H22 96.6
C11: C6 152.8, C12 152.5, H23 109.7, H24 108.9
C12: C3 153.1, C11 152.5, H25 109.3, H26 109.2

Double bonds: O1=C2, C8=O9

SMILES: O=C[C@H]1CC[C@@H](CC(=O)O)CC1